# Isomers (computed, gas phase, 298.15 K)

## C14H17N (±0.011 eV)

isomer,enthalpy above the lowest of these (eV)
C#CC/C=C/N(C)Cc1ccc(C)cc1,0.000
C#CC/C=C\N(C)Cc1ccc(C)cc1,0.166

## C9H8ClNO2 (±0.02 eV)

isomer,enthalpy above the lowest of these (eV)
O=C[C@H](Cl)NC(=O)c1ccccc1,0.000
O=C(O)C/N=C/c1ccc(Cl)cc1,0.050
C=NOC(=O)Cc1ccc(Cl)cc1,1.725
C/C(=C\[N+](=O)[O-])c1ccc(Cl)cc1,3.228

## C6H6F3N3O (±0.01 eV)

isomer,enthalpy above the lowest of these (eV)
[N-]=[N+]=NC(=O)C/C=C/CC(F)(F)F,0.000
[N-]=[N+]=NC(=O)C/C=C\CC(F)(F)F,0.062